Bird cut from gold, Au44, computed

Root-mean-square spreads of the atoms along three axes (Å): as cut 5.8 × 3.1 × 1.7, relaxed 3.8 × 2.3 × 1.7

Energy released: 23.3 eV, error not measured

As cut (Å):
Au (-6.04, -2.04, -0.01); Au (-6.01, -0.04, -2.05); Au (-4.06, -2.04, -2.04); Au (-4.03, 0.02, -4.04); Au (-4.08, -0.02, -0.00); Au (-4.04, 2.01, -2.03); Au (-2.04, -12.17, 2.01); Au (-2.02, -10.09, -0.01); Au (-1.99, -10.12, 4.06); Au (-2.05, -8.06, 2.02); Au (-2.03, -6.09, 0.02); Au (-2.01, -4.05, 2.05); Au (-2.02, -1.98, -0.02); Au (-2.00, -0.01, -2.00); Au (-1.97, 2.02, -0.00); Au (-2.02, 4.06, -2.02); Au (-2.00, 6.04, -0.02); Au (-2.00, 8.07, 1.99); Au (-2.01, 10.15, 0.01); Au (-2.00, 12.12, 2.00); Au (-0.02, -10.12, 2.06); Au (0.02, -8.08, -0.01); Au (-0.00, -6.04, 1.99); Au (0.02, -4.03, -0.00); Au (-0.01, -2.01, -2.03); Au (-0.00, 0.02, -4.02); Au (0.01, -0.00, 0.01); Au (0.05, 2.00, -1.98); Au (-0.02, 4.06, 0.01); Au (0.02, 6.10, -2.03); Au (0.01, 8.12, 0.02); Au (0.01, 10.15, 2.02); Au (0.05, 12.15, 0.02); Au (2.04, -2.01, 0.00); Au (2.02, -0.02, -1.99); Au (2.01, 2.04, -0.00); Au (4.05, -2.03, -2.01); Au (4.03, -2.06, 2.00); Au (4.06, -0.03, 0.00); Au (4.05, 2.01, -2.04); Au (6.06, -2.02, -0.02); Au (6.09, -0.01, -2.06); Au (6.05, 0.02, 2.01); Au (6.04, 2.05, -0.04)

Relaxed (Å):
Au -3.98 -2.95 -0.03
Au -4.69 -0.99 -1.77
Au -2.40 -2.47 -2.30
Au -2.46 0.18 -2.87
Au -2.93 -0.43 0.18
Au -4.12 1.65 -1.23
Au -1.91 -6.55 3.35
Au -1.86 -7.01 0.69
Au -1.39 -3.96 3.91
Au -3.11 -4.76 1.73
Au -2.15 -4.78 -0.88
Au -2.42 -2.19 2.20
Au -0.71 -2.35 -0.01
Au -0.17 0.20 -0.80
Au -1.92 2.07 0.40
Au -2.20 2.91 -2.76
Au -3.29 4.17 -0.60
Au -0.78 4.52 0.59
Au -1.39 5.44 -1.99
Au 0.73 6.55 -0.62
Au -0.17 -5.12 1.76
Au 0.17 -6.20 -0.92
Au 1.53 -4.11 0.01
Au 0.03 -3.81 -2.31
Au -0.09 -1.22 -3.20
Au -0.21 1.40 -3.84
Au -0.82 -0.06 1.88
Au 0.35 2.81 -1.42
Au 2.15 4.40 0.55
Au 0.06 4.07 -3.92
Au 2.15 4.79 -2.23
Au 0.79 6.20 2.00
Au 0.60 6.72 -3.30
Au 0.49 -2.50 2.50
Au 2.00 0.57 -2.57
Au 0.61 2.23 1.37
Au 1.90 -1.88 -1.44
Au 2.88 -2.03 3.77
Au 1.71 0.09 2.60
Au 3.15 2.58 -1.18
Au 2.89 -2.15 1.08
Au 3.51 0.07 -0.34
Au 4.40 -0.24 2.25
Au 3.31 2.14 1.55

Car cut from table salt, Na31Cl31, heated, 1.5 ps at each temperature

temperature (K)  bonds left from before heating  pieces  outcome
300              99%                             1       bends but holds
700              88%                             1       bends but holds
1100             78%                             1       rearranges
1600             50%                             1       loses its order
2200             32%                             1       loses its order

Cup cut from silicon, H62Si60, heated, 1.5 ps at each temperature

temperature (K),bonds left from before heating,pieces,outcome
300,100%,1,holds its shape
700,100%,1,holds its shape
1100,100%,1,holds its shape
1600,100%,1,holds its shape
2200,100%,1,holds its shape

Ladder cut from germanium, Ge20H32, heated, 1.5 ps at each temperature

temperature (K),bonds left from before heating,pieces,outcome
300,100%,1,bends but holds
700,100%,1,bends but holds
1100,100%,1,bends but holds
1600,96%,1,bends but holds
2200,84%,1,rearranges

Ring cut from lithium fluoride, Li14F14

Root-mean-square spreads of the atoms along three axes (Å): as cut 4.4 × 4.0 × 0.0, relaxed 4.0 × 2.3 × 0.0

Energy released: 23.0 eV, ±2%

As cut (Å):
Li (-7.84, 0.04, -0.02); Li (-5.86, -1.95, 0.06); F (-5.89, -0.04, 0.00); Li (-5.92, 1.99, -0.00); F (-5.83, 3.92, -0.02); F (-3.91, -5.89, 0.00); Li (-3.89, -3.95, -0.01); Li (-3.88, 3.90, 0.01); F (-3.95, 5.92, 0.02); Li (-1.94, -5.92, 0.01); F (-1.96, -3.89, 0.01); Li (-1.94, 5.88, -0.02); F (-0.00, -5.85, 0.01); F (-0.01, 5.90, 0.01); Li (1.96, -5.87, -0.00); F (1.97, -3.93, 0.02); F (1.96, 3.95, -0.01); Li (1.93, 5.87, 0.00); Li (3.92, -3.92, 0.00); F (3.90, -1.96, -0.01); Li (3.90, 0.01, 0.02); F (3.90, 1.94, 0.03); Li (3.93, 3.91, 0.03); F (3.91, 5.90, -0.01); Li (5.90, -1.94, 0.01); F (5.88, 0.00, 0.02); Li (5.91, 1.95, 0.02); F (5.92, 3.90, -0.02)

Relaxed (Å):
Li -2.12 0.73 -0.08
Li -0.98 -1.42 -0.01
F -0.32 0.25 -0.08
Li -0.17 2.49 -0.07
F -1.99 2.44 -0.08
F -3.64 -4.02 0.13
Li -3.77 -2.35 0.05
Li -1.92 4.26 -0.09
F -2.95 5.63 -0.14
Li -2.45 -5.23 0.19
F -2.73 -0.97 -0.01
Li -2.06 7.07 -0.18
F -0.83 -5.70 0.22
F -0.43 7.45 -0.17
Li 0.47 -4.59 0.16
F 2.29 -4.24 0.14
F -0.06 4.32 -0.07
Li 0.75 6.18 -0.11
Li 4.00 -4.26 0.21
F 4.92 -2.84 0.17
Li 1.78 -2.52 0.05
F 0.05 -2.80 0.06
Li 1.80 3.98 -0.04
F 2.38 5.56 -0.07
Li 4.32 -1.27 0.07
F 2.61 -0.94 -0.00
Li 1.48 0.46 -0.06
F 1.63 2.19 -0.04

Spiral cut from gold, Au42

Root-mean-square spreads of the atoms along three axes (Å): as cut 4.7 × 4.4 × 3.7, relaxed 3.0 × 2.4 × 2.2

Energy released: 45.4 eV, error not measured

As cut (Å):
Au (-6.05, -4.08, 6.06); Au (-6.07, -2.00, 4.06); Au (-6.05, -0.02, 6.05); Au (-6.04, 2.05, 4.03); Au (-6.03, 2.00, 12.12); Au (-6.09, 4.03, 14.15); Au (-4.01, -6.07, 6.07); Au (-4.05, -4.07, 4.02); Au (-4.02, -2.05, 6.04); Au (-4.05, 4.04, 4.03); Au (-4.03, 4.03, 12.12); Au (-4.02, 6.05, 2.03); Au (-2.03, -6.08, 8.10); Au (-2.00, 6.07, 4.06); Au (-2.03, 6.08, 12.13); Au (0.03, -8.08, 8.12); Au (-0.03, -6.05, 6.10); Au (-0.03, 6.11, 2.01); Au (-0.01, 6.09, 10.13); Au (0.01, 8.08, 12.09); Au (2.03, -6.05, 8.12); Au (2.02, 4.04, 2.00); Au (2.02, 4.06, 10.10); Au (2.02, 6.06, 4.03); Au (2.02, 6.10, 12.13); Au (4.06, -4.05, 8.09); Au (4.04, 2.01, 2.04); Au (4.01, 2.04, 10.09); Au (4.05, 6.04, 2.02); Au (4.03, 6.09, 10.10); Au (6.06, -6.08, 8.09); Au (6.05, -4.04, 10.14); Au (6.06, -2.00, 8.07); Au (6.06, 0.03, 2.01); Au (6.10, 0.02, 10.15); Au (6.05, 2.01, 0.02); Au (6.04, 2.01, 8.10); Au (6.10, 4.06, 2.04); Au (6.08, 4.04, 10.10); Au (8.10, 0.01, 0.01); Au (8.10, -0.01, 8.06); Au (8.10, 2.03, 10.08)

Relaxed (Å):
Au (-2.62, -0.24, 6.67); Au (-2.26, 0.17, 3.86); Au (-2.39, 1.21, 8.94); Au (-4.69, 0.31, 4.98); Au (-4.58, 1.70, 7.25); Au (-4.41, 2.96, 9.59); Au (-1.35, -2.04, 5.14); Au (0.34, -0.28, 3.94); Au (-0.36, -0.55, 8.20); Au (-2.89, 2.48, 5.19); Au (-2.71, 3.77, 7.60); Au (-0.50, 2.32, 3.89); Au (-0.54, -3.24, 7.41); Au (-0.78, 4.29, 5.74); Au (-1.91, 3.59, 10.33); Au (2.05, -4.28, 6.99); Au (1.30, -1.87, 5.97); Au (1.55, 4.16, 4.38); Au (-0.36, 4.89, 8.35); Au (0.61, 4.35, 10.87); Au (4.03, -2.46, 6.04); Au (-0.55, 1.74, 6.71); Au (0.17, 2.07, 9.40); Au (1.66, 3.45, 7.07); Au (2.17, 5.57, 9.00); Au (1.61, -2.31, 8.82); Au (2.08, 1.67, 3.36); Au (2.14, 0.31, 9.03); Au (3.89, 2.86, 5.36); Au (4.13, 4.54, 7.50); Au (4.07, -3.47, 8.58); Au (3.59, -1.67, 10.59); Au (4.68, -0.83, 8.27); Au (2.94, -0.86, 4.07); Au (4.38, 0.95, 10.43); Au (4.76, 1.15, 3.28); Au (2.00, 0.79, 6.25); Au (3.78, 3.68, 2.80); Au (2.77, 3.03, 9.72); Au (5.53, -1.45, 3.84); Au (4.93, 0.22, 5.84); Au (4.32, 1.85, 7.84)